Relaxed molecules: calculated positions (Å); atoms in the order of the SMILES, hydrogens last

CC(C)(C)/C=C\C=C\c1ccc(N)cc1

{"atoms": ["C", "C", "C", "C", "C", "C", "C", "C", "C", "C", "C", "C", "N", "C", "C", "H", "H", "H", "H", "H", "H", "H", "H", "H", "H", "H", "H", "H", "H", "H", "H", "H", "H", "H"],
 "positions": [[-3.12, 0.159, -0.981], [-2.786, 1.628, -0.704], [-3.992, 2.475, -1.118], [-2.545, 1.842, 0.794], [-1.591, 2.082, -1.523], [-0.326, 1.622, -1.499], [0.23, 0.571, -0.674], [1.526, 0.21, -0.747], [2.195, -0.82, 0.043], [3.546, -1.09, -0.189], [4.235, -2.051, 0.539], [3.585, -2.779, 1.535], [4.248, -3.787, 2.235], [2.231, -2.52, 1.775], [1.554, -1.56, 1.044], [-4.011, -0.133, -0.424], [-2.307, -0.507, -0.694], [-3.315, 0.004, -2.043], [-4.879, 2.174, -0.559], [-4.202, 2.358, -2.181], [-3.809, 3.532, -0.922], [-1.709, 1.252, 1.163], [-2.328, 2.891, 0.999], [-3.436, 1.56, 1.357], [-1.793, 2.886, -2.222], [0.379, 2.093, -2.177], [-0.42, 0.065, 0.025], [2.157, 0.731, -1.461], [4.07, -0.533, -0.954], [5.28, -2.241, 0.332], [3.864, -3.981, 3.145], [5.247, -3.672, 2.278], [1.71, -3.08, 2.542], [0.51, -1.383, 1.265]]}

COCNC(=S)NN(C)C

{"atoms": ["C", "O", "C", "N", "C", "S", "N", "N", "C", "C", "H", "H", "H", "H", "H", "H", "H", "H", "H", "H", "H", "H", "H"],
 "positions": [[2.015, -2.437, 1.249], [1.441, -2.787, 0.0], [1.494, -1.74, -0.93], [0.586, -0.669, -0.611], [0.944, 0.52, -0.094], [2.499, 1.076, 0.119], [-0.11, 1.303, 0.288], [-1.409, 1.003, -0.149], [-2.345, 1.208, 0.947], [-1.748, 1.82, -1.31], [1.939, -3.315, 1.883], [1.483, -1.605, 1.714], [3.062, -2.153, 1.13], [1.2, -2.179, -1.88], [2.491, -1.307, -0.998], [-0.409, -0.837, -0.647], [0.133, 2.274, 0.447], [-3.341, 0.929, 0.613], [-2.055, 0.577, 1.782], [-2.365, 2.253, 1.28], [-2.738, 1.541, -1.664], [-1.024, 1.634, -2.1], [-1.747, 2.891, -1.068]]}

COc1ccc([C@H](O)[C@H](O)C[SiH3])cc1

{"atoms": ["C", "O", "C", "C", "C", "C", "C", "O", "C", "O", "C", "Si", "C", "C", "H", "H", "H", "H", "H", "H", "H", "H", "H", "H", "H", "H", "H", "H", "H", "H"],
 "positions": [[-2.91, 3.377, 1.655], [-2.67, 2.074, 2.149], [-1.572, 1.429, 1.679], [-1.377, 0.132, 2.156], [-0.285, -0.602, 1.729], [0.635, -0.073, 0.82], [1.79, -0.912, 0.345], [3.028, -0.199, 0.379], [1.676, -1.4, -1.102], [1.786, -0.312, -2.007], [0.378, -2.118, -1.407], [0.215, -2.525, -3.233], [0.433, 1.224, 0.359], [-0.66, 1.978, 0.78], [-3.033, 3.371, 0.57], [-2.099, 4.057, 1.923], [-3.83, 3.71, 2.121], [-2.089, -0.276, 2.86], [-0.141, -1.607, 2.106], [1.856, -1.802, 0.981], [3.07, 0.285, 1.206], [2.518, -2.086, -1.261], [2.588, 0.16, -1.767], [-0.469, -1.499, -1.101], [0.326, -3.044, -0.831], [1.489, -3.083, -3.732], [-0.154, -1.346, -4.034], [-0.839, -3.548, -3.403], [1.128, 1.654, -0.346], [-0.788, 2.98, 0.399]]}

COCCC(=O)CC(=O)OC

{"atoms": ["C", "O", "C", "C", "C", "O", "C", "C", "O", "O", "C", "H", "H", "H", "H", "H", "H", "H", "H", "H", "H", "H", "H"],
 "positions": [[-1.006, 1.653, -3.074], [-0.487, 1.113, -1.88], [0.926, 1.155, -1.863], [1.391, 0.554, -0.552], [0.943, -0.891, -0.485], [1.507, -1.749, -1.127], [-0.279, -1.217, 0.344], [-0.041, -0.998, 1.815], [0.966, -0.548, 2.3], [-1.108, -1.376, 2.531], [-0.96, -1.208, 3.947], [-2.09, 1.59, -3.017], [-0.712, 2.7, -3.191], [-0.657, 1.091, -3.945], [1.273, 2.19, -1.955], [1.33, 0.579, -2.702], [0.997, 1.129, 0.283], [2.479, 0.569, -0.511], [-1.1, -0.569, 0.029], [-0.569, -2.251, 0.175], [-0.114, -1.787, 4.308], [-0.804, -0.161, 4.188], [-1.885, -1.568, 4.38]]}